Deprotonation enthalpies (calculated, isolated molecules, 298.15 K, ±0.5 kcal/mol)

CC(C)(C)CC(=O)CCN

ion formed             atom  deprotonation enthalpy (kcal/mol)
CC(C)(C)CC(=O)[CH-]CN  C     359.7
CC(C)(C)[CH-]C(=O)CCN  C     360.0
CC(C)(C)CC(=O)CC[NH-]  N     384.9

COCC(=O)OCSC

ion formed        atom  deprotonation enthalpy (kcal/mol)
CO[CH-]C(=O)OCSC  C     362.6

Nc1ccc(CCC2CO2)cc1

ion formed              atom  deprotonation enthalpy (kcal/mol)
[NH-]c1ccc(CCC2CO2)cc1  N     364.1

NC(=O)COC(=O)C(O)C1CC1

ion formed                  atom  deprotonation enthalpy (kcal/mol)
[NH-]C(=O)COC(=O)C(O)C1CC1  N     349.4
NC(=O)COC(=O)[C-](O)C1CC1   C     356.9
NC(=O)COC(=O)C([O-])C1CC1   O     358.4
NC(=O)[CH-]OC(=O)C(O)C1CC1  C     364.2

CC(=O)NCOc1cccc(F)c1

ion formed                 atom  deprotonation enthalpy (kcal/mol)
CC(=O)[N-]COc1cccc(F)c1    N     347.1
[CH2-]C(=O)NCOc1cccc(F)c1  C     364.2

Nc1ccc(C=O)cn1

ion formed          atom  deprotonation enthalpy (kcal/mol)
[NH-]c1ccc(C=O)cn1  N     345.2

C=C(C=Cc1ccc(F)cc1)C(N)=O

ion formed                     atom  deprotonation enthalpy (kcal/mol)
C=C(C=Cc1ccc(F)cc1)C([NH-])=O  N     352.1